Isomers (computed, gas phase, 298.15 K)

C7H12F3NO2 (±2 kJ/mol):

isomer,enthalpy above the lowest of these (kJ/mol)
CC(C)(C)[C@H](COC(F)(F)F)N=O,283.8
CC(C)CC(=N)OCOC(F)(F)F,91.1
CC(C)CN(C=O)COC(F)(F)F,57.3
CC(C)CNC(=O)OCC(F)(F)F,8.2
CC(C)COC(=O)NCC(F)(F)F,0.0

C11H20NO3P (±3 kJ/mol):

isomer,enthalpy above the lowest of these (kJ/mol)
CP(C)[C@H]1C[C@H]2CCCOO[C@@]2(C(N)=O)C1,142.8
COC(=O)[C@]1(P(C)C)CN[C@H]2CCOC[C@H]21,0.0

C7H10N4O3 (±1 kJ/mol):

isomer,enthalpy above the lowest of these (kJ/mol)
CC(C)n1c(C=O)nnc1O/C=N/O,9.5
CC(C)n1c(C=O)nnc1O/C=N\O,0.0

C16H23F3N2O2 (±1.4 kJ/mol):

isomer,enthalpy above the lowest of these (kJ/mol)
O=C(N[C@H]1C[C@H]2CCC[C@@H]21)[C@H]1CCC[C@H]2OCN(C(F)(F)F)[C@@H]21,85.0
O=C(N[C@H]1C[C@@H]2CCC[C@H]21)[C@H]1CCC[C@@H]2OCN(C(F)(F)F)[C@@H]21,79.8
O=C(N[C@H]1C[C@H]2CCC[C@H]21)[C@H]1CCC[C@H]2OCN(C(F)(F)F)[C@@H]21,0.0

C7H12O2 (±0.8 kJ/mol):

isomer,enthalpy above the lowest of these (kJ/mol)
CC/C=C(/O)C[C@H]1CO1,7.9
CC/C=C(\O)C[C@H]1CO1,0.0

C6H10O2S (±0.8 kJ/mol):

isomer,enthalpy above the lowest of these (kJ/mol)
O=C1CC[C@H](S)C[C@H]1O,2.1
O=C1CC[C@H](S)C[C@@H]1O,0.0